Computed isomers of C11H16N6O (isolated molecules, 298.15 K, machine-learned potential, ±0.012 eV)

isomer	enthalpy above the lowest of these (eV)
O=C(Nc1nccnn1)N[C@H]1CC[C@@H]2NCC[C@@H]21	0.000
O=C(Nc1nccnn1)N[C@H]1CC[C@H]2NCC[C@H]21	0.040
O=C(Nc1nccnn1)N[C@H]1CC[C@@H]2NCC[C@H]21	0.440
O=C(Nc1nccnn1)N[C@H]1CC[C@H]2NCC[C@@H]21	0.441